## Conformers, computed (isolated molecules, atoms numbered as in the SMILES, hydrogens last, machine-learned potential, ±0.1 kcal/mol)

### CCC(=O)C[C@@](C)(CC(F)F)[C@@]1(N(C)C[C@H](O)CO)CS[C@H]1F

{"conformer": "1", "shape": "C1-C2-C3-O4 -6°; C2-C3-C5-C6 167°; C3-C5-C6-C7 -50°; C5-C6-C8-C9 -174°; C6-C8-C9-F10 159°", "relative_energy_kcal_per_mol": 0.00}
{"conformer": "2", "shape": "C1-C2-C3-O4 -18°; C2-C3-C5-C6 72°; C3-C5-C6-C7 177°; C5-C6-C8-C9 -71°; C6-C8-C9-F10 -180°; hydrogen bond O19-H···O4 1.95 Å", "relative_energy_kcal_per_mol": 1.26}
{"conformer": "3", "shape": "C1-C2-C3-O4 3°; C2-C3-C5-C6 114°; C3-C5-C6-C7 -48°; C5-C6-C8-C9 39°; C6-C8-C9-F10 53°", "relative_energy_kcal_per_mol": 1.75}
{"conformer": "4", "shape": "C1-C2-C3-O4 -9°; C2-C3-C5-C6 168°; C3-C5-C6-C7 -63°; C5-C6-C8-C9 -112°; C6-C8-C9-F10 -71°; hydrogen bond O17-H···O19 2.18 Å", "relative_energy_kcal_per_mol": 1.84}
{"conformer": "5", "shape": "C1-C2-C3-O4 9°; C2-C3-C5-C6 107°; C3-C5-C6-C7 -175°; C5-C6-C8-C9 179°; C6-C8-C9-F10 58°; hydrogen bond O17-H···O4 2.06 Å; hydrogen bond O19-H···O17 2.21 Å", "relative_energy_kcal_per_mol": 3.80}

### CCC(=O)NC(=O)c1nc(OCC=O)no1

{"conformer": "1", "shape": "C1-C2-C3-O4 0°; C2-C3-N5-C6 1°; C3-N5-C6-O7 0°; N5-C6-C8-N9 2°; N9-C10-O11-C12 180°", "relative_energy_kcal_per_mol": 0.00}
{"conformer": "2", "shape": "C1-C2-C3-O4 -99°; C2-C3-N5-C6 4°; C3-N5-C6-O7 -3°; N5-C6-C8-N9 1°; N9-C10-O11-C12 -174°", "relative_energy_kcal_per_mol": 0.60}
{"conformer": "3", "shape": "C1-C2-C3-O4 100°; C2-C3-N5-C6 -5°; C3-N5-C6-O7 3°; N5-C6-C8-N9 0°; N9-C10-O11-C12 179°", "relative_energy_kcal_per_mol": 0.80}
{"conformer": "4", "shape": "C1-C2-C3-O4 -100°; C2-C3-N5-C6 5°; C3-N5-C6-O7 -3°; N5-C6-C8-N9 1°; N9-C10-O11-C12 179°", "relative_energy_kcal_per_mol": 0.81}
{"conformer": "5", "shape": "C1-C2-C3-O4 0°; C2-C3-N5-C6 -1°; C3-N5-C6-O7 0°; N5-C6-C8-N9 -1°; N9-C10-O11-C12 -1°", "relative_energy_kcal_per_mol": 2.04}

### CCC(=O)N[C@@H](CN)Oc1cc2c(cnc3ccc(Cl)cc32)o1

{"conformer": "1", "shape": "C1-C2-C3-O4 73°; C2-C3-N5-C6 180°; C3-N5-C6-C7 127°; N5-C6-C7-N8 53°; C6-C7-N8-H33 -167°", "relative_energy_kcal_per_mol": 0.00}
{"conformer": "2", "shape": "C1-C2-C3-O4 -6°; C2-C3-N5-C6 177°; C3-N5-C6-C7 128°; N5-C6-C7-N8 -179°; C6-C7-N8-H33 -69°", "relative_energy_kcal_per_mol": 2.47}
{"conformer": "3", "shape": "C1-C2-C3-O4 73°; C2-C3-N5-C6 173°; C3-N5-C6-C7 128°; N5-C6-C7-N8 -179°; C6-C7-N8-H33 -69°", "relative_energy_kcal_per_mol": 2.56}
{"conformer": "4", "shape": "C1-C2-C3-O4 9°; C2-C3-N5-C6 179°; C3-N5-C6-C7 126°; N5-C6-C7-N8 58°; C6-C7-N8-H33 53°", "relative_energy_kcal_per_mol": 2.98}
{"conformer": "5", "shape": "C1-C2-C3-O4 -8°; C2-C3-N5-C6 173°; C3-N5-C6-C7 161°; N5-C6-C7-N8 51°; C6-C7-N8-H33 -168°", "relative_energy_kcal_per_mol": 3.51}

### CCC(=O)N[C@@]1(NC(=O)[C@@H]2CC[C@@H](CF)C2)CSCN(CNN)C1

{"conformer": "1", "shape": "C1-C2-C3-O4 -25°; C2-C3-N5-C6 169°; C3-N5-C6-N7 55°; N5-C6-N7-C8 179°; C6-N7-C8-O9 -15°; N5 on C6 axial; N7 on C6 equatorial; C21 on N20 axial; hydrogen bond N7-H···O4 2.05 Å", "relative_energy_kcal_per_mol": 0.00}
{"conformer": "2", "shape": "C1-C2-C3-O4 4°; C2-C3-N5-C6 -168°; C3-N5-C6-N7 -54°; N5-C6-N7-C8 -175°; C6-N7-C8-O9 11°; N5 on C6 axial; N7 on C6 equatorial; C21 on N20 equatorial; hydrogen bond N7-H···O4 2.01 Å", "relative_energy_kcal_per_mol": 3.58}
{"conformer": "3", "shape": "C1-C2-C3-O4 9°; C2-C3-N5-C6 173°; C3-N5-C6-N7 56°; N5-C6-N7-C8 61°; C6-N7-C8-O9 19°; N5 on C6 axial; N7 on C6 equatorial; C21 on N20 equatorial", "relative_energy_kcal_per_mol": 3.74}

### CCC(=O)N[C@@]1(NC(=O)[C@@H]2CC[C@H](CF)C2)CSCN(CNN)C1

{"conformer": "1", "shape": "C1-C2-C3-O4 -32°; C2-C3-N5-C6 167°; C3-N5-C6-N7 175°; N5-C6-N7-C8 50°; C6-N7-C8-O9 -11°; N5 on C6 equatorial; N7 on C6 axial; C21 on N20 equatorial; hydrogen bond N5-H···O9 2.01 Å; hydrogen bond N7-H···N20 2.17 Å", "relative_energy_kcal_per_mol": 0.00}
{"conformer": "2", "shape": "C1-C2-C3-O4 4°; C2-C3-N5-C6 -168°; C3-N5-C6-N7 -176°; N5-C6-N7-C8 -43°; C6-N7-C8-O9 0°; N5 on C6 equatorial; N7 on C6 axial; C21 on N20 axial; hydrogen bond N5-H···O9 1.95 Å", "relative_energy_kcal_per_mol": 3.01}
{"conformer": "3", "shape": "C1-C2-C3-O4 -29°; C2-C3-N5-C6 165°; C3-N5-C6-N7 53°; N5-C6-N7-C8 174°; C6-N7-C8-O9 -10°; N5 on C6 axial; N7 on C6 equatorial; C21 on N20 equatorial; hydrogen bond N7-H···O4 1.99 Å", "relative_energy_kcal_per_mol": 3.34}
{"conformer": "4", "shape": "C1-C2-C3-O4 -174°; C2-C3-N5-C6 -167°; C3-N5-C6-N7 59°; N5-C6-N7-C8 53°; C6-N7-C8-O9 9°", "relative_energy_kcal_per_mol": 5.14}
{"conformer": "5", "shape": "C1-C2-C3-O4 -8°; C2-C3-N5-C6 -172°; C3-N5-C6-N7 64°; N5-C6-N7-C8 58°; C6-N7-C8-O9 8°", "relative_energy_kcal_per_mol": 6.91}

### CCC(=O)N[C@@]1(NC(=O)[C@H]2CC[C@@H](CF)C2)CSCN(CNN)C1

{"conformer": "1", "shape": "C1-C2-C3-O4 -1°; C2-C3-N5-C6 -170°; C3-N5-C6-N7 -176°; N5-C6-N7-C8 -53°; C6-N7-C8-O9 8°; N5 on C6 equatorial; N7 on C6 axial; C21 on N20 axial; hydrogen bond N5-H···O9 2.05 Å", "relative_energy_kcal_per_mol": 0.00}
{"conformer": "2", "shape": "C1-C2-C3-O4 -177°; C2-C3-N5-C6 164°; C3-N5-C6-N7 57°; N5-C6-N7-C8 -179°; C6-N7-C8-O9 -16°; N5 on C6 axial; N7 on C6 equatorial; C21 on N20 equatorial; hydrogen bond N7-H···O4 2.01 Å; hydrogen bond N23-H···N20 2.28 Å", "relative_energy_kcal_per_mol": 0.26}
{"conformer": "3", "shape": "C1-C2-C3-O4 30°; C2-C3-N5-C6 -166°; C3-N5-C6-N7 -54°; N5-C6-N7-C8 -176°; C6-N7-C8-O9 11°; N5 on C6 axial; N7 on C6 equatorial; C21 on N20 equatorial; hydrogen bond N7-H···O4 2.02 Å", "relative_energy_kcal_per_mol": 2.59}
{"conformer": "4", "shape": "C1-C2-C3-O4 -78°; C2-C3-N5-C6 -161°; C3-N5-C6-N7 60°; N5-C6-N7-C8 55°; C6-N7-C8-O9 5°", "relative_energy_kcal_per_mol": 5.23}